## Reaction enthalpies from bond strengths (calculated, isolated molecules, 298.15 K, bond dissociation enthalpies in kJ/mol, ±1.9 kJ/mol)

C=CC(N)SC#N + C (methane) -> CN (methylamine) + C=CCSC#N
Broken: N-C in C=CC(N)SC#N 310.6, C-H in C (methane) 438.0
Formed: N-C in CN (methylamine) 352.4, C-H in C=CCSC#N 355.8
ΔH = 748.6 - 708.2 = 40.4 kJ/mol